Enthalpies of homolysis (computed, isolated molecules, 298.15 K, ±0.5 kcal/mol):

CC(=O)CC1CCOC1=O

bond	radicals formed	enthalpy of homolysis (kcal/mol)
C-C	[CH3] + O=[C]CC1CCOC1=O	85.8
C-C	C[C]=O + [CH2]C1CCOC1=O	85.5
C-C	[CH2]C(C)=O + O=C1[CH]CCO1	80.9
C-H	[CH2]C(=O)CC1CCOC1=O + [H]	96.4
C-H	CC(=O)[CH]C1CCOC1=O + [H]	93.7
C-H	CC(=O)C[C]1CCOC1=O + [H]	92.6
C-H	CC(=O)CC1[CH]COC1=O + [H]	99.3
C-H	CC(=O)CC1C[CH]OC1=O + [H]	97.5

COC(=O)c1cc(OCNC(C)=O)cnc1C=NO

bond	radicals formed	enthalpy of homolysis (kcal/mol)
C-O	[CH3] + CC(=O)NCOc1cnc(C=NO)c(C([O])=O)c1	88.5
C-O	C[O] + CC(=O)NCOc1cnc(C=NO)c([C]=O)c1	97.9
C-C	CO[C]=O + CC(=O)NCOc1c[c]c(C=NO)nc1	103.3
C-O	COC(=O)c1c[c]cnc1C=NO + CC(=O)NC[O]	103.9
C-O	COC(=O)c1cc([O])cnc1C=NO + [CH2]NC(C)=O	64.2
C-N	[CH2]Oc1cnc(C=NO)c(C(=O)OC)c1 + CC([NH])=O	98.3
C-N	COC(=O)c1cc(OC[NH])cnc1C=NO + C[C]=O	98.2
C-C	COC(=O)c1cc(OCN[C]=O)cnc1C=NO + [CH3]	90.4
C-C	COC(=O)c1[c]ncc(OCNC(C)=O)c1 + [CH]=NO	106.3
N-O	COC(=O)c1cc(OCNC(C)=O)cnc1C=[N] + [OH]	63.5
C-H	[CH2]OC(=O)c1cc(OCNC(C)=O)cnc1C=NO + [H]	99.7
C-H	COC(=O)c1[c]c(OCNC(C)=O)cnc1C=NO + [H]	113.7
C-H	COC(=O)c1cc(O[CH]NC(C)=O)cnc1C=NO + [H]	97.2
N-H	COC(=O)c1cc(OC[N]C(C)=O)cnc1C=NO + [H]	109.7
C-H	[CH2]C(=O)NCOc1cnc(C=NO)c(C(=O)OC)c1 + [H]	98.7
C-H	COC(=O)c1cc(OCNC(C)=O)[c]nc1C=NO + [H]	107.2
C-H	COC(=O)c1cc(OCNC(C)=O)cnc1[C]=NO + [H]	104.2
O-H	COC(=O)c1cc(OCNC(C)=O)cnc1C=N[O] + [H]	82.1

CC=C=CCc1ccco1

bond	radicals formed	enthalpy of homolysis (kcal/mol)
C-C	[CH3] + [CH]=C=CCc1ccco1	79.8
C-C	[CH]=C=CC + [CH2]c1ccco1	63.2
C-C	[CH2]C=C=CC + [c]1ccco1	98.8
C-H	[CH2]C=C=CCc1ccco1 + [H]	89.0
C-H	C[C]=C=CCc1ccco1 + [H]	87.2
C-H	CC=C=[C]Cc1ccco1 + [H]	88.3
C-H	CC=C=C[CH]c1ccco1 + [H]	76.3
C-H	CC=C=CCc1[c]cco1 + [H]	119.9
C-H	CC=C=CCc1c[c]co1 + [H]	119.7
C-H	CC=C=CCc1cc[c]o1 + [H]	119.7

OC(O)C=Cc1cccs1

bond	radicals formed	enthalpy of homolysis (kcal/mol)
C-O	[OH] + O[CH]C=Cc1cccs1	79.1
C-C	O[CH]O + [CH]=Cc1cccs1	102.1
C-C	[CH]=CC(O)O + [c]1cccs1	123.5
O-H	[O]C(O)C=Cc1cccs1 + [H]	106.9
C-H	O[C](O)C=Cc1cccs1 + [H]	76.0
C-H	OC(O)[C]=Cc1cccs1 + [H]	112.1
C-H	OC(O)C=[C]c1cccs1 + [H]	103.0
C-H	OC(O)C=Cc1[c]ccs1 + [H]	115.8
C-H	OC(O)C=Cc1c[c]cs1 + [H]	115.6
C-H	OC(O)C=Cc1cc[c]s1 + [H]	117.5

CSC(N)C(=O)NCC(C)C

bond	radicals formed	enthalpy of homolysis (kcal/mol)
C-S	[CH3] + CC(C)CNC(=O)C(N)[S]	75.8
C-S	C[S] + CC(C)CNC(=O)[CH]N	62.5
C-N	CS[CH]C(=O)NCC(C)C + [NH2]	77.5
C-C	CS[CH]N + CC(C)CN[C]=O	80.1
C-N	CSC(N)[C]=O + CC(C)C[NH]	99.9
C-N	CSC(N)C([NH])=O + [CH2]C(C)C	98.0
C-C	[CH2]NC(=O)C(N)SC + C[CH]C	83.1
C-C	C[CH]CNC(=O)C(N)SC + [CH3]	89.3
C-H	[CH2]SC(N)C(=O)NCC(C)C + [H]	94.5
C-H	CS[C](N)C(=O)NCC(C)C + [H]	79.9
N-H	CSC([NH])C(=O)NCC(C)C + [H]	101.4
N-H	CSC(N)C(=O)[N]CC(C)C + [H]	108.1
C-H	CSC(N)C(=O)N[CH]C(C)C + [H]	94.0
C-H	CSC(N)C(=O)NC[C](C)C + [H]	97.5
C-H	[CH2]C(C)CNC(=O)C(N)SC + [H]	101.7

CC(Br)P(C)C

bond	radicals formed	enthalpy of homolysis (kcal/mol)
C-C	[CH3] + CP(C)[CH]Br	85.7
C-Br	C[CH]P(C)C + [Br]	67.5
C-P	C[CH]Br + C[P]C	71.9
C-P	C[P]C(C)Br + [CH3]	74.8
C-H	[CH2]C(Br)P(C)C + [H]	99.6
C-H	C[C](Br)P(C)C + [H]	94.4
C-H	[CH2]P(C)C(C)Br + [H]	98.4

COc1ccc(COC(C)=N)cc1

bond	radicals formed	enthalpy of homolysis (kcal/mol)
C-O	[CH3] + CC(=N)OCc1ccc([O])cc1	62.1
C-O	C[O] + CC(=N)OCc1cc[c]cc1	99.7
C-C	COc1cc[c]cc1 + [CH2]OC(C)=N	100.2
C-O	[CH2]c1ccc(OC)cc1 + CC(=N)[O]	64.7
C-O	COc1ccc(C[O])cc1 + C[C]=N	95.7
C-C	COc1ccc(CO[C]=N)cc1 + [CH3]	92.4
C-H	[CH2]Oc1ccc(COC(C)=N)cc1 + [H]	95.5
C-H	COc1[c]cc(COC(C)=N)cc1 + [H]	110.2
C-H	COc1c[c]c(COC(C)=N)cc1 + [H]	110.4
C-H	COc1ccc([CH]OC(C)=N)cc1 + [H]	85.7
C-H	[CH2]C(=N)OCc1ccc(OC)cc1 + [H]	94.1
N-H	COc1ccc(COC(C)=[N])cc1 + [H]	95.8

Sc1cc[nH]n1

bond	radicals formed	enthalpy of homolysis (kcal/mol)
C-S	[SH] + [c]1cc[nH]n1	92.1
S-H	[S]c1cc[nH]n1 + [H]	80.9
C-H	Sc1[c]c[nH]n1 + [H]	121.4
C-H	Sc1c[c][nH]n1 + [H]	119.5
N-H	SC1=N[N]C=C1 + [H]	98.8